## Geometry, computed (isolated molecules, Å, at the energy minimum)

### C/N=C(\C=O)Cc1cccs1, C8H9NOS

20
C/N=C(\C=O)Cc1cccs1
H -1.5899 -1.5486 -2.7464
C 1.5644 0.4722 1.6206
H 3.5826 -0.2248 2.2161
H -2.0202 -1.8812 0.2832
S 2.0468 0.8205 -0.8606
H 4.2965 0.0697 -0.2932
C -1.2825 0.1477 -0.3031
C 3.3245 0.2571 0.1304
C 0.9536 0.8822 0.4680
C 2.9283 0.1158 1.4288
C -1.6692 -0.9204 0.6818
H -0.5515 2.1245 -0.4247
C -2.2915 -0.9359 -2.1804
H -0.8902 1.5804 1.2314
H -2.8675 -1.5756 -1.5134
H 1.0455 0.4216 2.5661
O -1.5859 -0.7466 1.8761
C -0.4769 1.2885 0.2672
N -1.5437 0.1381 -1.5500
H -2.9730 -0.4852 -2.8977

Rotational constants (GHz): 1.621, 0.670, 0.533

### C/N=C(/CB(O)O)C(C)C, C6H14BNO2

24
C/N=C(/CB(O)O)C(C)C
H -0.7687 2.8954 1.0968
H -1.5106 0.9823 -2.0408
C 2.4794 0.5516 -0.5087
C -0.2736 1.2970 -0.2772
H 0.5272 1.8424 1.6764
C -0.7968 -1.2100 0.0579
H 0.4755 1.8879 -0.8043
N 1.4603 -0.4636 -0.2777
H -0.8268 -4.4089 1.0386
H 2.4017 0.9652 -1.5154
C 0.2280 -0.1323 -0.1879
C -1.5868 1.4178 -1.0448
H -1.8508 2.4693 -1.1552
H -2.4021 0.9230 -0.5191
H -1.4063 -1.3153 -0.8466
H -1.5102 -0.8668 0.8128
H 3.4562 0.0871 -0.4106
B -0.2754 -2.6551 0.4563
O 1.0262 -3.0118 0.4232
O -1.2275 -3.5614 0.8345
H 2.4175 1.3738 0.2055
H -1.1457 1.2864 1.7100
C -0.4194 1.8639 1.1376
H 1.5289 -2.2180 0.1387

Rotational constants (GHz): 1.764, 0.839, 0.647

### C/N=C(\CB(O)O)C(C)C, C6H14BNO2

24
C/N=C(\CB(O)O)C(C)C
H 2.0036 -1.3872 1.5652
H 0.9261 -1.0356 -1.2696
N 0.1372 0.4576 1.4296
C 2.1287 -1.2304 0.4959
C -0.7594 1.4969 1.9195
H -1.2117 2.7063 -3.0416
H -1.4890 -0.4571 -1.3094
H 0.8362 2.0258 -0.5041
H -1.7602 1.0989 2.1028
H 2.7344 -2.0400 0.0892
C -0.1150 -0.0766 0.2976
C 0.0476 -2.5315 -0.0200
O 0.3471 2.3354 -1.2710
H -0.3707 1.8807 2.8581
B -0.7714 1.5964 -1.5198
H -0.8572 2.3336 1.2228
C 0.7765 -1.1966 -0.1962
H 0.6394 -3.3445 -0.4391
H -0.1042 -2.7307 1.0412
H 2.6678 -0.2935 0.3636
O -1.5544 1.9395 -2.5767
C -1.2104 0.3536 -0.6355
H -0.9255 -2.5356 -0.5099
H -2.1154 0.6345 -0.0925

Rotational constants (GHz): 1.699, 0.857, 0.740